**Tautomeric equilibria, computed (isolated molecules, 298.15 K, ±0.02 eV)**

tautomer A                        tautomer B                     ΔH (A to B) (eV)  ΔG (A to B) (eV)  B at equilibrium (%)
C#Cc1cc(CO)nc(C(=N)O)n1           C#Cc1cc(CO)nc(C(N)=O)n1        -0.531            -0.551            >99
C#CC1=CC(=Cc2ccccc2)NC(C(C)C)=N1  C#Cc1cc(Cc2ccccc2)nc(C(C)C)n1  -0.537            -0.537            >99
C#CC1=CC(Cc2ccccc2)=NC(=C(C)C)N1  C#Cc1cc(Cc2ccccc2)nc(C(C)C)n1  -0.930            -0.881            >99
C#CC1=CC(=Cc2ccccc2)N=C(C(C)C)N1  C#Cc1cc(Cc2ccccc2)nc(C(C)C)n1  -0.566            -0.549            >99
C#CC1=NC(=C(C)C)NC(Cc2ccccc2)=C1  C#Cc1cc(Cc2ccccc2)nc(C(C)C)n1  -0.925            -0.889            >99
C#CC1=CC(=Cc2ccccc2)NC=N1         C#Cc1cc(Cc2ccccc2)ncn1         -0.551            -0.552            >99
C#CC1=CC(=Cc2ccccc2)N=CN1         C#Cc1cc(Cc2ccccc2)ncn1         -0.577            -0.558            >99
C#Cc1cc(=NC(=C)O)nc(F)[nH]1       C#Cc1cc(NC(C)=O)nc(F)n1        -1.594            -1.625            >99
C#Cc1cc(NC(=C)O)nc(F)n1           C#Cc1cc(NC(C)=O)nc(F)n1        -0.913            -0.957            >99
C#Cc1cc(=NC(C)=O)nc(F)[nH]1       C#Cc1cc(NC(C)=O)nc(F)n1        -0.984            -0.967            >99
C#Cc1cc(=NC(C)=O)[nH]c(F)n1       C#Cc1cc(NC(C)=O)nc(F)n1        -0.489            -0.513            >99
C#Cc1cc(OC(=C)O)nc(C#C)n1         C#Cc1cc(OC(C)=O)nc(C#C)n1      -0.856            -0.901            >99
C#Cc1cc(=S)[nH]c(C(C)C)n1         C#Cc1cc(S)nc(C(C)C)n1          0.023             0.008             43
C#CC1=NC(C(C)C)=NC(=S)C1          C#Cc1cc(S)nc(C(C)C)n1          -1.067            -1.060            >99
C#Cc1cc(=S)nc(C(C)C)[nH]1         C#Cc1cc(S)nc(C(C)C)n1          -0.377            -0.377            >99
C#CC1=CC(=S)NC(=C(C)C)N1          C#Cc1cc(S)nc(C(C)C)n1          -0.658            -0.596            >99
C#Cc1nc(C=C)cc(C(=C)O)n1          C#Cc1nc(C=C)cc(C(C)=O)n1       -0.312            -0.347            >99
C#Cc1nc(CN)cc(=O)[nH]1            C#Cc1nc(O)cc(CN)n1             0.033             0.034             21
C#CC1=NC(=O)CC(CN)=N1             C#Cc1nc(O)cc(CN)n1             -0.947            -0.910            >99
C#Cc1nc(=O)cc(CN)[nH]1            C#Cc1nc(O)cc(CN)n1             -0.266            -0.259            >99
C#Cc1nc(=O)cc(SC)[nH]1            C#Cc1nc(O)cc(SC)n1             -0.563            -0.531            >99
C#CC1=NC(=O)CC(SC)=N1             C#Cc1nc(O)cc(SC)n1             -0.815            -0.792            >99
C#Cc1nc(SC)cc(=O)[nH]1            C#Cc1nc(O)cc(SC)n1             -0.034            -0.023            71
C#Cc1nc(OC(=C)O)cc(C(=C)O)n1      C#Cc1nc(OC(C)=O)cc(C(C)=O)n1   -1.237            -1.308            >99
C#Cc1nc(OC(=C)O)cc(C(C)=O)n1      C#Cc1nc(OC(C)=O)cc(C(C)=O)n1   -0.922            -0.962            >99
C#Cc1nc(OC(C)=O)cc(C(=C)O)n1      C#Cc1nc(OC(C)=O)cc(C(C)=O)n1   -0.312            -0.345            >99
C#Cc1nc(OC(=C)O)cc(N(C)C)n1       C#Cc1nc(OC(C)=O)cc(N(C)C)n1    -0.830            -0.871            >99
C#Cc1nc(OC)cc(C(=C)O)n1           C#Cc1nc(OC)cc(C(C)=O)n1        -0.322            -0.354            >99